Calculated vibrations (isolated molecules, harmonic)

O/C=C\[C@@H]1C[C@H]1c1ccc(F)cc1, C11H11FO:

Harmonic vibrations (cm^-1): 20, 43, 75, 102, 150, 231, 249, 290, 376, 390, 423, 458, 477, 499, 551, 567, 643, 692, 722, 740, 756, 831, 832, 852, 862, 929, 946, 956, 961, 980, 987, 1035, 1055, 1074, 1108, 1110, 1120, 1154, 1174, 1210, 1235, 1249, 1265, 1307, 1318, 1323, 1364, 1415, 1436, 1452, 1498, 1556, 1639, 1659, 1706, 3128, 3135, 3143, 3184, 3184, 3185, 3215, 3215, 3223, 3230, 3785
Zero-point energy: 5.250 eV
Entropy at 298.15 K (vibrations below 60 cm^-1 counted as 60): 447.1 J/(mol K)
Rotational constants (GHz): 2.928, 0.307, 0.290

OC[C@@H]1C[C@@H]1/C=C/C(F)F, C7H10F2O:

Harmonic vibrations (cm^-1): 30, 56, 90, 125, 139, 222, 262, 290, 304, 406, 420, 468, 549, 607, 614, 796, 820, 851, 889, 938, 988, 1005, 1048, 1068, 1076, 1079, 1111, 1117, 1139, 1176, 1184, 1222, 1256, 1281, 1297, 1333, 1372, 1386, 1421, 1431, 1476, 1507, 1524, 1730, 3016, 3055, 3103, 3144, 3148, 3162, 3179, 3184, 3239, 3850
Zero-point energy: 4.413 eV
Entropy at 298.15 K (vibrations below 60 cm^-1 counted as 60): 426.6 J/(mol K)
Rotational constants (GHz): 2.180, 0.658, 0.564